## Reaction energies (calculated, isolated molecules, 298.15 K, machine-learned potential, ±3 kJ/mol)

| reaction | type | heat of reaction (kJ/mol) | Gibbs energy of reaction (kJ/mol) | log10 K |
| --- | --- | --- | --- | --- |
| CC(C)c1nc(O)co1 + nitric acid (O[N+](=O)[O-]) = CC(C)c1nc(O)c([N+](=O)[O-])o1 + water (O) | nitration of the aromatic ring with nitric acid | -119 | -111 | 19.4 |
| CC(C)c1nc(O)co1 + chlorine (ClCl) = CC(CCl)c1nc(O)co1 + hydrogen chloride (Cl) | chlorination of a saturated carbon | -117 | -115 | 20.2 |
| CC(C)c1nc(O)co1 + chlorine (ClCl) = CC(C)(Cl)c1nc(O)co1 + hydrogen chloride (Cl) | chlorination of a saturated carbon | -125 | -121 | 21.2 |
| CC(C)c1nc(O)co1 + methane (C) = propane (CCC) + Cc1nc(O)co1 | exchange of groups with methane | 15 | 6 | -1.1 |